**Reaction enthalpies from bond strengths, computed (isolated molecules, 298.15 K, bond dissociation enthalpies in kcal/mol, ±0.6 kcal/mol)**

OCC1CCC1c1ccc(Cl)cc1 + chloromethane, CCl → methane, C + OCC1CCC1(Cl)c1ccc(Cl)cc1; broken H-C in OCC1CCC1c1ccc(Cl)cc1 86.2, C-Cl in chloromethane, CCl 83.6; formed H-C in methane, C 104.7, C-Cl in OCC1CCC1(Cl)c1ccc(Cl)cc1 73.3; ΔH 169.8 - 178.0 = -8.2 kcal/mol